A relaxed molecule, calculated positions (Å). Atoms in the order of the SMILES, hydrogens last

## N#Cc1ccc(N2C[C@@H]2S)cc1

20
N#Cc1ccc(N2C[C@@H]2S)cc1
N -1.496 4.792 -0.341
C -1.206 3.682 -0.174
C -0.846 2.311 0.031
C 0.227 1.986 0.861
C 0.579 0.659 1.053
C -0.140 -0.355 0.424
N 0.146 -1.707 0.663
C 1.518 -2.169 0.754
C 0.661 -2.579 -0.393
S 1.167 -1.951 -1.977
C -1.226 -0.029 -0.393
C -1.573 1.294 -0.595
H 0.781 2.774 1.350
H 1.408 0.408 1.699
H 1.728 -2.869 1.549
H 2.300 -1.454 0.527
H 0.223 -3.566 -0.401
H -0.043 -1.958 -2.549
H -1.797 -0.821 -0.856
H -2.410 1.550 -1.230

Bonds of each atom but hydrogen, with their lengths:
N1: C2 1.159
C2: N1 1.159, C3 1.432
C3: C2 1.432, C4 1.395, C12 1.398
C4: C3 1.395, C5 1.386, H13 1.080
C5: C4 1.386, C6 1.393, H14 1.081
C6: C5 1.393, N7 1.402, C11 1.398
N7: C6 1.402, C8 1.451, C9 1.463
C8: N7 1.451, C9 1.489, H15 1.080, H16 1.084
C9: N7 1.463, C8 1.489, S10 1.777, H17 1.080
S10: C9 1.777, H18 1.338
C11: C6 1.398, C12 1.383, H19 1.081
C12: C3 1.398, C11 1.383, H20 1.081

Angles: N1–C2–C3 180°, C2–C3–C4 120°, C2–C3–C12 120°, C4–C3–C12 120°, C3–C4–C5 120°, C4–C5–C6 120°, C5–C6–N7 121°, C5–C6–C11 120°, N7–C6–C11 119°, C6–N7–C8 121°, C6–N7–C9 122°, C8–N7–C9 61°, N7–C8–C9 60°, N7–C9–C8 59°, N7–C9–S10 122°, C8–C9–S10 115°, C6–C11–C12 120°, C3–C12–C11 120°